A relaxed molecule, calculated positions (bohr). Atoms in the order of the SMILES, hydrogens last

O=C(O)C[C@H](O)[C@H](O)CF

C5 [C@H]: H14, O6, C7 anticlockwise seen from C4
C7 [C@H]: H16, O8, C9 anticlockwise seen from C5

atom x y z
O1 4.212 -0.654 1.732
C2 3.752 1.360 0.749
O3 5.565 2.807 -0.270
C4 1.186 2.556 0.563
C5 -0.963 0.693 1.003
O6 -0.812 -0.467 3.406
C7 -1.108 -1.317 -1.079
O8 -1.090 -0.199 -3.511
C9 -3.413 -2.967 -0.766
F10 -5.545 -1.489 -1.260
H11 7.143 1.925 -0.011
H12 1.013 3.456 -1.276
H13 1.113 4.039 1.994
H14 -2.732 1.753 0.991
H15 0.870 -1.163 3.530
H16 0.567 -2.516 -0.958
H17 -2.782 0.370 -3.850
H18 -3.407 -4.498 -2.139
H19 -3.568 -3.688 1.151